Enthalpies of isomers, calculated (isolated molecules, 298.15 K, machine-learned potential, ±0.2 kcal/mol)

C13H16

| isomer | enthalpy above the lowest of these (kcal/mol) |
| --- | --- |
| C=C(C)/C=C\c1cccc(CC)c1 | 5.5 |
| C=C(C)/C=C/c1cccc(CC)c1 | 0.0 |

C12H15NO

| isomer | enthalpy above the lowest of these (kcal/mol) |
| --- | --- |
| Cc1ccc(/C(CC2CC2)=N\O)cc1 | 1.5 |
| Cc1ccc(/C(CC2CC2)=N/O)cc1 | 0.0 |

C19H15N5

| isomer | enthalpy above the lowest of these (kcal/mol) |
| --- | --- |
| C#Cc1nncc2c1[C@@H](/N=C\c1ccc3cnncc3c1)CCC2 | 6.2 |
| C#Cc1nncc2c1[C@@H](/N=C/c1ccc3cnncc3c1)CCC2 | 0.0 |

C15H25N5O2S

| isomer | enthalpy above the lowest of these (kcal/mol) |
| --- | --- |
| CC(C)N(C[C@@H]1CCCS[C@H]1NO)[C@H]1COc2nncnc2C1 | 2.9 |
| CC(C)N(C[C@@H]1CCCS[C@@H]1NO)[C@H]1COc2nncnc2C1 | 0.9 |
| CC(C)N(C[C@@H]1CCCS[C@H]1NO)[C@@H]1COc2nncnc2C1 | 0.0 |

C12H11F3

| isomer | enthalpy above the lowest of these (kcal/mol) |
| --- | --- |
| C=C(C)/C=C\c1ccc(C(F)(F)F)cc1 | 5.8 |
| C=C(C)/C=C/c1ccc(C(F)(F)F)cc1 | 0.0 |

C8H13NO

| isomer | enthalpy above the lowest of these (kcal/mol) |
| --- | --- |
| C=CCCC(=O)/C=C\CN | 1.9 |
| C=CCCC(=O)/C=C/CN | 0.0 |

C12H15NO2

| isomer | enthalpy above the lowest of these (kcal/mol) |
| --- | --- |
| CCCC(=O)O/N=C\Cc1ccccc1 | 0.7 |
| CCCC(=O)O/N=C/Cc1ccccc1 | 0.0 |

C5H7ClN2O

| isomer | enthalpy above the lowest of these (kcal/mol) |
| --- | --- |
| CC(=O)N/C=C\C=N/Cl | 5.9 |
| CC(=O)N/C=C/C=N\Cl | 3.6 |
| CC(=O)N/C=C/C=N/Cl | 3.5 |
| CC(=O)N/C=C\C=N\Cl | 0.0 |